Enthalpies of isomers of C11H12N2, calculated (gas phase, 298.15 K, ±1 kJ/mol)

isomer	relative enthalpy (kJ/mol)
CC[C@H]1N[C@@H]1c1ccc(C#N)cc1	0
CC[C@H]1N[C@H]1c1ccc(C#N)cc1	0